Electron affinities of radicals, computed (isolated molecules, 298.15 K, machine-learned potential, ±2 kJ/mol)

radical: anion, electron affinity (kJ/mol)
CC(=O)c1nc(C[NH])cs1: CC(=O)c1nc(C[NH-])cs1, 123
[CH2]C(=O)c1nc(CN)cs1: [CH2-]C(=O)c1nc(CN)cs1, 231
[CH2]C(=O)c1nc(F)cs1: [CH2-]C(=O)c1nc(F)cs1, 243